Dissociation curves (computed, gas phase, molecules kept rigid in the shapes that they have in contact, zero with the same shapes far apart, from a machine-learned potential, ±0.1 kcal/mol):

C=C(C)[SiH2]OC and c1cnc[nH]1, Si···N

distance (Å): interaction energy (kcal/mol)
3.25: -3.6
3.45: -6.7
3.65: -7.4
3.85: -7.0
4.05: -6.2
4.35: -4.8
4.65: -3.7
5.15: -2.3
5.65: -1.4
6.65: -0.6
7.65: -0.3
9.65: -0.1

C/N=N/CC=O and CNC (dimethylamine), C···N

2.25: -3.3
2.45: -6.3
2.65: -7.0
2.85: -6.6
3.05: -5.8
3.35: -4.4
3.65: -3.3
4.15: -2.0
4.65: -1.2
5.65: -0.5
6.65: -0.2
8.65: -0.1

OB(O)CS and CF (fluoromethane), B···C

3.14: -3.5
3.34: -6.5
3.54: -7.1
3.74: -6.7
3.94: -6.0
4.24: -4.7
4.54: -3.6
5.04: -2.3
5.54: -1.5
6.54: -0.8
7.54: -0.5
9.54: -0.2